Computed effects of one substituent (isolated molecules, 298.15 K, from a machine-learned potential, ±0.03 eV)

Addition of bromine to the C=C bond with BrBr

substituent     molecule              product                    reaction enthalpy (eV)
4-fluorophenyl  C=CC(C=O)c1ccc(F)cc1  O=CC(c1ccc(F)cc1)C(Br)CBr  -1.315
2-thienyl       C=CC(C=O)c1cccs1      O=CC(c1cccs1)C(Br)CBr      -1.304
4-pyridyl       C=CC(C=O)c1ccncc1     O=CC(c1ccncc1)C(Br)CBr     -1.284
ethynyl         C#CC(C=C)C=O          C#CC(C=O)C(Br)CBr          -1.249
formyl          C=CC(C=O)C=O          O=CC(C=O)C(Br)CBr          -1.242
cyclobutyl      C=CC(C=O)C1CCC1       O=CC(C(Br)CBr)C1CCC1       -1.241
propargyl       C#CCC(C=C)C=O         C#CCC(C=O)C(Br)CBr         -1.237
chloro          C=CC(Cl)C=O           O=CC(Cl)C(Br)CBr           -1.236
fluoromethyl    C=CC(C=O)CF           O=CC(CF)C(Br)CBr           -1.233
isopropyl       C=CC(C=O)C(C)C        CC(C)C(C=O)C(Br)CBr        -1.227
acetyl          C=CC(C=O)C(C)=O       CC(=O)C(C=O)C(Br)CBr       -1.222
methyl          C=CC(C)C=O            CC(C=O)C(Br)CBr            -1.219
methylthio      C=CC(C=O)SC           CSC(C=O)C(Br)CBr           -1.210
propynyl        C=CC(C#CC)C=O         CC#CC(C=O)C(Br)CBr         -1.209
bromo           C=CC(Br)C=O           O=CC(Br)C(Br)CBr           -1.205
difluoromethyl  C=CC(C=O)C(F)F        O=CC(C(F)F)C(Br)CBr        -1.202
cyano           C=CC(C#N)C=O          N#CC(C=O)C(Br)CBr          -1.201
2-oxopropyl     C=CC(C=O)CC(C)=O      CC(=O)CC(C=O)C(Br)CBr      -1.179
trimethylsilyl  C=CC(C=O)[Si](C)(C)C  C[Si](C)(C)C(C=O)C(Br)CBr  -1.121
methylsulfonyl  C=CC(C=O)S(C)(=O)=O   CS(=O)(=O)C(C=O)C(Br)CBr   -1.082

Bond dissociation enthalpy

substituent     molecule                               product                                         bond dissociation enthalpy (eV)
phenoxy         C=CC(OC(=O)CCN)Oc1ccccc1               C=CC(OC(=O)[CH]CN)Oc1ccccc1 + [H]               4.118
hydroxy         C=CC(O)OC(=O)CCN                       C=CC(O)OC(=O)[CH]CN + [H]                       4.132
H               C=CCOC(=O)CCN                          C=CCOC(=O)[CH]CN + [H]                          4.139
propynyl        C=CC(C#CC)OC(=O)CCN                    C=CC(C#CC)OC(=O)[CH]CN + [H]                    4.152
fluoro          C=CC(F)OC(=O)CCN                       C=CC(F)OC(=O)[CH]CN + [H]                       4.152
4-methylphenyl  C=CC(OC(=O)CCN)c1ccc(C)cc1             C=CC(OC(=O)[CH]CN)c1ccc(C)cc1 + [H]             4.154
4-nitrophenyl   C=CC(OC(=O)CCN)c1ccc([N+](=O)[O-])cc1  C=CC(OC(=O)[CH]CN)c1ccc([N+](=O)[O-])cc1 + [H]  4.169

substituent      molecule                          product                                 bond dissociation enthalpy (eV)
dimethylamino    COc1c[nH]c2cc(N(C)C)ccc12         COC1=C[N]c2cc(N(C)C)ccc21 + [H]         3.498
methoxy          COc1ccc2c(OC)c[nH]c2c1            COC1=C[N]c2cc(OC)ccc21 + [H]            3.592
hydroxy          COc1c[nH]c2cc(O)ccc12             COC1=C[N]c2cc(O)ccc21 + [H]             3.596
vinyl            C=Cc1ccc2c(OC)c[nH]c2c1           C=Cc1ccc2c(c1)[N]C=C2OC + [H]           3.607
mercapto         COc1c[nH]c2cc(S)ccc12             COC1=C[N]c2cc(S)ccc21 + [H]             3.622
isopropyl        COc1c[nH]c2cc(C(C)C)ccc12         COC1=C[N]c2cc(C(C)C)ccc21 + [H]         3.626
ethyl            CCc1ccc2c(OC)c[nH]c2c1            CCc1ccc2c(c1)[N]C=C2OC + [H]            3.628
phenyl           COc1c[nH]c2cc(-c3ccccc3)ccc12     COC1=C[N]c2cc(-c3ccccc3)ccc21 + [H]     3.628
methyl           COc1c[nH]c2cc(C)ccc12             COC1=C[N]c2cc(C)ccc21 + [H]             3.631
aminomethyl      COc1c[nH]c2cc(CN)ccc12            COC1=C[N]c2cc(CN)ccc21 + [H]            3.638
fluoro           COc1c[nH]c2cc(F)ccc12             COC1=C[N]c2cc(F)ccc21 + [H]             3.640
acetoxy          COc1c[nH]c2cc(OC(C)=O)ccc12       COC1=C[N]c2cc(OC(C)=O)ccc21 + [H]       3.646
ethynyl          C#Cc1ccc2c(OC)c[nH]c2c1           C#Cc1ccc2c(c1)[N]C=C2OC + [H]           3.649
chloro           COc1c[nH]c2cc(Cl)ccc12            COC1=C[N]c2cc(Cl)ccc21 + [H]            3.652
bromo            COc1c[nH]c2cc(Br)ccc12            COC1=C[N]c2cc(Br)ccc21 + [H]            3.656
acetyl           COc1c[nH]c2cc(C(C)=O)ccc12        COC1=C[N]c2cc(C(C)=O)ccc21 + [H]        3.681
methoxycarbonyl  COC(=O)c1ccc2c(OC)c[nH]c2c1       COC(=O)c1ccc2c(c1)[N]C=C2OC + [H]       3.682
carboxy          COc1c[nH]c2cc(C(=O)O)ccc12        COC1=C[N]c2cc(C(=O)O)ccc21 + [H]        3.689
formyl           COc1c[nH]c2cc(C=O)ccc12           COC1=C[N]c2cc(C=O)ccc21 + [H]           3.691
nitro            COc1c[nH]c2cc([N+](=O)[O-])ccc12  COC1=C[N]c2cc([N+](=O)[O-])ccc21 + [H]  3.715